Computed reaction thermochemistry (isolated molecules, 298.15 K, machine-learned potential, ±3 kJ/mol)

reaction: ΔH (kJ/mol); Gibbs energy of reaction (kJ/mol); log10 K
COC1CN(C(=O)O)CCO1 + methanol (CO) -> COC(=O)N1CCOC(OC)C1 + water (O): -19.6; -13.3; 2.3
COC1CN(C(C)(C)C)CCO1 + chlorine (ClCl) -> COC1CN(C(C)(C)CCl)CCO1 + hydrogen chloride (Cl): -116.4; -113.4; 19.9
COC1CN(C(F)(F)F)CCO1 + chlorine (ClCl) -> COC1OCCN(C(F)(F)F)C1Cl + hydrogen chloride (Cl): -112.2; -110.1; 19.3
COC1CN(C(N)=O)CCO1 + water (O) -> COC1CN(C(=O)O)CCO1 + ammonia (N): -7.0; -7.4; 1.3